## Bond dissociation enthalpy by substituent (calculated, gas phase, 298.15 K, from a machine-learned potential, ±2 kJ/mol)

| substituent | molecule | product | bond dissociation enthalpy (kJ/mol) |
| --- | --- | --- | --- |
| carbamoyl | CS(=O)c1cccc(C(N)=O)c1 | CS(=O)c1[c]c(C(N)=O)ccc1 + [H] | 469 |
| vinyl | C=Cc1cccc(S(C)=O)c1 | C=Cc1[c]c(S(C)=O)ccc1 + [H] | 470 |
| H | methylsulfinylbenzene (CS(=O)c1ccccc1) | CS(=O)c1[c]cccc1 + [H] | 471 |
| ethyl | CCc1cccc(S(C)=O)c1 | CCc1[c]c(S(C)=O)ccc1 + [H] | 472 |
| acetamido | CC(=O)Nc1cccc(S(C)=O)c1 | CC(=O)Nc1[c]c(S(C)=O)ccc1 + [H] | 472 |
| carboxy | CS(=O)c1cccc(C(=O)O)c1 | CS(=O)c1[c]c(C(=O)O)ccc1 + [H] | 476 |

| substituent | molecule | product | bond dissociation enthalpy (kJ/mol) |
| --- | --- | --- | --- |
| vinyl | C=CCCCCCC(C)=O | [CH2]C=C + [CH2]CCCC(C)=O | 311 |
| phenyl | CC(=O)CCCCCc1ccccc1 | [CH2]CCCC(C)=O + [CH2]c1ccccc1 | 323 |
| ethynyl | C#CCCCCCC(C)=O | C#C[CH2] + [CH2]CCCC(C)=O | 329 |
| dimethylamino | CC(=O)CCCCCN(C)C | [CH2]CCCC(C)=O + [CH2]N(C)C | 339 |
| methylthio | CSCCCCCC(C)=O | [CH2]SC + [CH2]CCCC(C)=O | 341 |
| formyl | CC(=O)CCCCCC=O | [CH2]CCCC(C)=O + [CH2]C=O | 345 |
| amino | CC(=O)CCCCCN | [CH2]CCCC(C)=O + [CH2]N | 345 |
| cyano | CC(=O)CCCCCC#N | [CH2]CCCC(C)=O + [CH2]C#N | 349 |
| mercapto | CC(=O)CCCCCS | [CH2]CCCC(C)=O + [CH2]S | 352 |
| acetyl | CC(=O)CCCCCC(C)=O | [CH2]C(C)=O + [CH2]CCCC(C)=O | 355 |
| acetamido | CC(=O)CCCCCNC(C)=O | [CH2]CCCC(C)=O + [CH2]NC(C)=O | 356 |
| cyclopropyl | CC(=O)CCCCCC1CC1 | [CH2]CCCC(C)=O + [CH2]C1CC1 | 360 |
| methoxycarbonyl | COC(=O)CCCCCC(C)=O | [CH2]C(=O)OC + [CH2]CCCC(C)=O | 360 |
| methoxy | COCCCCCC(C)=O | [CH2]OC + [CH2]CCCC(C)=O | 360 |
| carboxy | CC(=O)CCCCCC(=O)O | [CH2]CCCC(C)=O + [CH2]C(=O)O | 362 |
| hydroxy | CC(=O)CCCCCO | [CH2]CCCC(C)=O + [CH2]O | 367 |
| ethyl | CCCCCCCC(C)=O | [CH2]CC + [CH2]CCCC(C)=O | 369 |
| methyl | CCCCCCC(C)=O | [CH2]C + [CH2]CCCC(C)=O | 370 |
| isopropyl | CC(=O)CCCCCC(C)C | [CH2]CCCC(C)=O + [CH2]C(C)C | 370 |
| tert-butyl | CC(=O)CCCCCC(C)(C)C | [CH2]CCCC(C)=O + [CH2]C(C)(C)C | 371 |
| aminomethyl | CC(=O)CCCCCCN | [CH2]CCCC(C)=O + [CH2]CN | 371 |
| carbamoyl | CC(=O)CCCCCC(N)=O | [CH2]CCCC(C)=O + [CH2]C(N)=O | 371 |
| chloro | CC(=O)CCCCCCl | [CH2]CCCC(C)=O + [CH2]Cl | 372 |
| hydroxymethyl | CC(=O)CCCCCCO | [CH2]CCCC(C)=O + [CH2]CO | 372 |
| acetoxy | CC(=O)CCCCCOC(C)=O | [CH2]CCCC(C)=O + [CH2]OC(C)=O | 374 |
| H | CCCCCC(C)=O | [CH3] + [CH2]CCCC(C)=O | 374 |
| benzyl | CC(=O)CCCCCCc1ccccc1 | [CH2]CCCC(C)=O + [CH2]Cc1ccccc1 | 377 |
| bromo | CC(=O)CCCCCBr | [CH2]CCCC(C)=O + [CH2]Br | 377 |
| nitro | CC(=O)CCCCC[N+](=O)[O-] | [CH2]CCCC(C)=O + [CH2][N+](=O)[O-] | 383 |
| fluoro | CC(=O)CCCCCF | [CH2]CCCC(C)=O + [CH2]F | 385 |
| trifluoromethyl | CC(=O)CCCCCC(F)(F)F | [CH2]CCCC(C)=O + [CH2]C(F)(F)F | 388 |
| methylsulfonyl | CC(=O)CCCCCS(C)(=O)=O | [CH2]CCCC(C)=O + [CH2]S(C)(=O)=O | 392 |

| substituent | molecule | product | bond dissociation enthalpy (kJ/mol) |
| --- | --- | --- | --- |
| cyclopropyl | SC1CN(C2CC2)CCO1 | SC1CN(C2CC2)C[CH]O1 + [H] | 403 |
| acetamido | CC(=O)NN1CCOC(S)C1 | CC(=O)NN1C[CH]OC(S)C1 + [H] | 404 |
| mercapto | SC1CN(S)CCO1 | SC1CN(S)C[CH]O1 + [H] | 404 |
| chloro | SC1CN(Cl)CCO1 | SC1CN(Cl)C[CH]O1 + [H] | 406 |
| acetoxy | CC(=O)ON1CCOC(S)C1 | CC(=O)ON1C[CH]OC(S)C1 + [H] | 406 |
| bromo | SC1CN(Br)CCO1 | SC1CN(Br)C[CH]O1 + [H] | 406 |
| fluoro | FN1CCOC(S)C1 | FN1C[CH]OC(S)C1 + [H] | 408 |
| ethyl | CCN1CCOC(S)C1 | CCN1C[CH]OC(S)C1 + [H] | 408 |
| phenyl | SC1CN(c2ccccc2)CCO1 | SC1CN(c2ccccc2)C[CH]O1 + [H] | 408 |
| methyl | CN1CCOC(S)C1 | CN1C[CH]OC(S)C1 + [H] | 408 |
| isopropyl | CC(C)N1CCOC(S)C1 | CC(C)N1C[CH]OC(S)C1 + [H] | 408 |
| hydroxy | ON1CCOC(S)C1 | ON1C[CH]OC(S)C1 + [H] | 408 |
| hydroxymethyl | OCN1CCOC(S)C1 | OCN1C[CH]OC(S)C1 + [H] | 408 |
| acetyl | CC(=O)N1CCOC(S)C1 | CC(=O)N1C[CH]OC(S)C1 + [H] | 408 |
| dimethylamino | CN(C)N1CCOC(S)C1 | CN(C)N1C[CH]OC(S)C1 + [H] | 408 |
| aminomethyl | NCN1CCOC(S)C1 | NCN1C[CH]OC(S)C1 + [H] | 409 |
| amino | NN1CCOC(S)C1 | NN1C[CH]OC(S)C1 + [H] | 409 |
| carboxy | O=C(O)N1CCOC(S)C1 | O=C(O)N1C[CH]OC(S)C1 + [H] | 409 |
| methylthio | CSN1CCOC(S)C1 | CSN1C[CH]OC(S)C1 + [H] | 409 |
| formyl | O=CN1CCOC(S)C1 | O=CN1C[CH]OC(S)C1 + [H] | 409 |
| nitro | O=[N+]([O-])N1CCOC(S)C1 | O=[N+]([O-])N1C[CH]OC(S)C1 + [H] | 409 |
| ethynyl | C#CN1CCOC(S)C1 | C#CN1C[CH]OC(S)C1 + [H] | 410 |
| trifluoromethyl | FC(F)(F)N1CCOC(S)C1 | FC(F)(F)N1C[CH]OC(S)C1 + [H] | 410 |
| cyano | N#CN1CCOC(S)C1 | N#CN1C[CH]OC(S)C1 + [H] | 410 |
| tert-butyl | CC(C)(C)N1CCOC(S)C1 | CC(C)(C)N1C[CH]OC(S)C1 + [H] | 410 |
| carbamoyl | NC(=O)N1CCOC(S)C1 | NC(=O)N1C[CH]OC(S)C1 + [H] | 411 |
| methylsulfonyl | CS(=O)(=O)N1CCOC(S)C1 | CS(=O)(=O)N1C[CH]OC(S)C1 + [H] | 411 |
| methoxycarbonyl | COC(=O)N1CCOC(S)C1 | COC(=O)N1C[CH]OC(S)C1 + [H] | 412 |
| methoxy | CON1CCOC(S)C1 | CON1C[CH]OC(S)C1 + [H] | 412 |
| vinyl | C=CN1CCOC(S)C1 | C=CN1C[CH]OC(S)C1 + [H] | 412 |
| benzyl | SC1CN(Cc2ccccc2)CCO1 | SC1CN(Cc2ccccc2)C[CH]O1 + [H] | 413 |
| H | SC1CNCCO1 | SC1CNC[CH]O1 + [H] | 414 |